# Calculated conformers (isolated molecules, atoms numbered as in the SMILES, hydrogens last, machine-learned potential, ±0.1 kcal/mol)

## CC(=O)C/C=C/C(=O)OCC(C)C

conformer: shape | energy above the lowest (kcal/mol)
1: C1-C2-C4-C5 81°; C2-C4-C5-C6 -115°; C5-C6-C7-O8 -1°; C6-C7-O9-C10 -179°; C7-O9-C10-C11 83° | 0.00
2: C1-C2-C4-C5 80°; C2-C4-C5-C6 -116°; C5-C6-C7-O8 -1°; C6-C7-O9-C10 -179°; C7-O9-C10-C11 -180° | 0.08
3: C1-C2-C4-C5 179°; C2-C4-C5-C6 123°; C5-C6-C7-O8 -4°; C6-C7-O9-C10 180°; C7-O9-C10-C11 -85° | 0.09
4: C1-C2-C4-C5 -79°; C2-C4-C5-C6 116°; C5-C6-C7-O8 1°; C6-C7-O9-C10 179°; C7-O9-C10-C11 -180° | 0.39
5: C1-C2-C4-C5 178°; C2-C4-C5-C6 -125°; C5-C6-C7-O8 5°; C6-C7-O9-C10 180°; C7-O9-C10-C11 -179° | 0.40

## CC(=O)C/C=C\C(=O)OCC(C)C

1: C1-C2-C4-C5 179°; C2-C4-C5-C6 178°; C5-C6-C7-O8 3°; C6-C7-O9-C10 180°; C7-O9-C10-C11 -178° | 0.00
2: C1-C2-C4-C5 -157°; C2-C4-C5-C6 71°; C5-C6-C7-O8 -2°; C6-C7-O9-C10 179°; C7-O9-C10-C11 -178° | 0.24
3: C1-C2-C4-C5 -157°; C2-C4-C5-C6 72°; C5-C6-C7-O8 -4°; C6-C7-O9-C10 179°; C7-O9-C10-C11 177° | 0.26
4: C1-C2-C4-C5 -157°; C2-C4-C5-C6 73°; C5-C6-C7-O8 -4°; C6-C7-O9-C10 -180°; C7-O9-C10-C11 82° | 0.28

## CC(=O)C/C=C/C(=O)OCCC(C)=O

1: C1-C2-C4-C5 83°; C2-C4-C5-C6 -115°; C5-C6-C7-O8 -1°; C6-C7-O9-C10 -179°; C7-O9-C10-C11 -79° | 0.00
2: C1-C2-C4-C5 177°; C2-C4-C5-C6 -126°; C5-C6-C7-O8 -175°; C6-C7-O9-C10 -179°; C7-O9-C10-C11 79° | 0.03
3: C1-C2-C4-C5 64°; C2-C4-C5-C6 110°; C5-C6-C7-O8 2°; C6-C7-O9-C10 -180°; C7-O9-C10-C11 80° | 0.08
4: C1-C2-C4-C5 -170°; C2-C4-C5-C6 129°; C5-C6-C7-O8 176°; C6-C7-O9-C10 178°; C7-O9-C10-C11 78° | 0.24
5: C1-C2-C4-C5 180°; C2-C4-C5-C6 124°; C5-C6-C7-O8 177°; C6-C7-O9-C10 179°; C7-O9-C10-C11 79° | 0.40

## CC(=O)C/C=C\C(=O)OCCC(C)=O

1: C1-C2-C4-C5 154°; C2-C4-C5-C6 77°; C5-C6-C7-O8 -169°; C6-C7-O9-C10 -179°; C7-O9-C10-C11 175° | 0.00
2: C1-C2-C4-C5 157°; C2-C4-C5-C6 -70°; C5-C6-C7-O8 2°; C6-C7-O9-C10 -178°; C7-O9-C10-C11 -79° | 0.68
3: C1-C2-C4-C5 -176°; C2-C4-C5-C6 176°; C5-C6-C7-O8 1°; C6-C7-O9-C10 -180°; C7-O9-C10-C11 179° | 0.75
4: C1-C2-C4-C5 -90°; C2-C4-C5-C6 105°; C5-C6-C7-O8 -10°; C6-C7-O9-C10 178°; C7-O9-C10-C11 -176° | 0.92
5: C1-C2-C4-C5 -157°; C2-C4-C5-C6 70°; C5-C6-C7-O8 -2°; C6-C7-O9-C10 179°; C7-O9-C10-C11 180° | 1.03

## CC(=O)C/C=C\C(=O)OCOC(F)(F)F

1: C1-C2-C4-C5 -161°; C2-C4-C5-C6 70°; C5-C6-C7-O8 -1°; C6-C7-O9-C10 -179°; C7-O9-C10-O11 82° | 0.00
2: C1-C2-C4-C5 177°; C2-C4-C5-C6 -178°; C5-C6-C7-O8 -1°; C6-C7-O9-C10 -180°; C7-O9-C10-O11 179° | 1.05
3: C1-C2-C4-C5 160°; C2-C4-C5-C6 -69°; C5-C6-C7-O8 -1°; C6-C7-O9-C10 -179°; C7-O9-C10-O11 180° | 1.38
4: C1-C2-C4-C5 -169°; C2-C4-C5-C6 81°; C5-C6-C7-O8 168°; C6-C7-O9-C10 178°; C7-O9-C10-O11 -86° | 1.47
5: C1-C2-C4-C5 166°; C2-C4-C5-C6 -98°; C5-C6-C7-O8 8°; C6-C7-O9-C10 -179°; C7-O9-C10-O11 180° | 1.91

## CC(=O)C/C=C/C(=O)OC[S@@](C)=O

1: C1-C2-C4-C5 180°; C2-C4-C5-C6 124°; C5-C6-C7-O8 -3°; C6-C7-O9-C10 179°; C7-O9-C10-S11 -84° | 0.00
2: C1-C2-C4-C5 168°; C2-C4-C5-C6 -129°; C5-C6-C7-O8 3°; C6-C7-O9-C10 179°; C7-O9-C10-S11 -84° | 0.11
3: C1-C2-C4-C5 -177°; C2-C4-C5-C6 -123°; C5-C6-C7-O8 3°; C6-C7-O9-C10 -179°; C7-O9-C10-S11 89° | 0.16
4: C1-C2-C4-C5 82°; C2-C4-C5-C6 -117°; C5-C6-C7-O8 0°; C6-C7-O9-C10 178°; C7-O9-C10-S11 -85° | 0.20
5: C1-C2-C4-C5 -175°; C2-C4-C5-C6 130°; C5-C6-C7-O8 178°; C6-C7-O9-C10 180°; C7-O9-C10-S11 87° | 0.23